Calculated acidities of C=CCNC(=O)C(N)C(C)C (gas phase, 298.15 K, from a machine-learned potential, ±0.5 kcal/mol)

| ion formed | atom | deprotonation enthalpy (kcal/mol) |
| --- | --- | --- |
| C=CC[N-]C(=O)C(N)C(C)C | N | 354.3 |
| C=CCNC(=O)C([NH-])C(C)C | N | 374.3 |
| C=CCNC(=O)[C-](N)C(C)C | C | 375.2 |